Distorted molecules, computed positions (Å), relaxed positions (Å), forces (eV/Å, ±0.009) and work on the way back, half of force times distance (eV). Atoms in the order of the SMILES, hydrogens last

**C=C[C@@H](C#N)Cc1ccc(F)cc1**

atom x y z x0 y0 z0 Fx Fy Fz work
C1 3.072 -2.240 -1.455 3.012 -2.247 -1.416 -8.973 1.333 3.496 0.333
C2 2.490 -1.061 -1.218 2.513 -1.019 -1.305 4.798 2.570 -2.920 0.236
C3 1.100 -0.716 -1.019 1.085 -0.677 -0.970 -2.557 1.581 1.687 0.091
C4 0.177 -1.892 -0.823 0.248 -1.877 -0.886 7.913 11.433 -2.530 0.446
N5 -0.381 -2.792 -0.651 -0.392 -2.835 -0.786 -6.830 -10.627 2.069 0.126
C6 1.065 0.145 0.388 1.003 0.122 0.350 -3.185 2.677 -4.240 0.149
C7 -0.405 0.590 0.713 -0.370 0.667 0.625 5.539 7.039 -5.328 0.602
C8 -0.695 2.010 0.234 -0.732 1.931 0.158 -3.219 -6.766 3.571 0.191
C9 -2.015 2.355 0.461 -2.008 2.438 0.369 2.805 7.196 -4.223 0.503
C10 -2.896 1.633 1.084 -2.919 1.656 1.056 -2.408 -2.566 1.817 -0.027
F11 -4.147 2.116 1.226 -4.154 2.139 1.269 0.228 -0.427 0.291 0.001
C12 -2.508 0.376 1.540 -2.599 0.400 1.535 -7.703 0.929 1.753 0.357
C13 -1.355 -0.120 1.226 -1.318 -0.089 1.313 2.732 -5.007 3.419 0.122
H14 3.896 -2.515 -1.792 4.058 -2.395 -1.645 7.547 -1.392 -2.564 0.339
H15 2.396 -3.059 -1.236 2.394 -3.124 -1.287 0.021 -0.407 -0.221 0.019
H16 3.244 -0.076 -1.490 3.155 -0.156 -1.439 -2.394 -2.517 0.971 0.232
H17 0.673 -0.010 -1.843 0.672 -0.052 -1.766 0.835 -1.408 1.346 0.081
H18 1.222 -0.505 1.134 1.335 -0.524 1.163 2.177 -2.073 2.733 0.182
H19 1.676 1.094 0.153 1.719 0.943 0.274 -0.513 -1.888 1.147 0.201
H20 -0.084 2.547 -0.335 -0.004 2.533 -0.372 2.604 2.138 -1.909 0.125
H21 -2.279 3.449 -0.009 -2.296 3.417 0.018 0.107 -2.786 1.431 0.063
H22 -3.294 -0.238 2.090 -3.343 -0.177 2.066 1.211 0.889 -0.700 0.006
H23 -0.990 -0.996 1.818 -1.057 -1.074 1.676 -0.733 0.078 -1.096 0.099

Sum of the work: 4.477 eV. Energy above the relaxed shape: 4.556 eV

**C=C/C=C(/C(=O)B(O)O)c1ccc(N)cc1**

atom x y z x0 y0 z0 Fx Fy Fz work
C1 0.405 -2.944 2.417 0.457 -3.047 2.374 -2.134 -8.752 5.406 0.279
C2 0.142 -2.005 1.714 0.145 -1.971 1.637 -1.028 8.918 -6.958 0.418
C3 1.142 -1.198 0.945 1.163 -1.138 1.031 2.274 0.153 2.184 0.122
C4 1.074 -0.054 0.217 0.931 -0.075 0.221 -4.250 0.820 0.146 0.296
C5 2.161 0.865 -0.180 2.081 0.737 -0.232 -2.077 -1.838 -1.930 0.251
O6 1.791 1.810 -0.915 1.898 1.750 -0.910 2.082 -0.345 1.202 0.125
B7 3.686 0.387 -0.068 3.650 0.449 0.057 3.097 0.425 2.866 0.137
O8 4.637 1.264 -0.537 4.493 1.353 -0.485 -4.962 1.664 -2.023 0.379
O9 4.226 -0.552 0.829 4.131 -0.600 0.772 -15.700 -0.846 -1.493 0.809
C10 -0.437 0.368 -0.223 -0.420 0.311 -0.240 3.540 -5.999 -1.016 0.210
C11 -0.985 1.555 -0.220 -0.918 1.602 -0.048 -1.850 6.174 2.384 0.288
C12 -2.347 1.999 -0.481 -2.189 1.949 -0.477 5.508 0.802 1.426 0.418
C13 -3.025 0.981 -1.089 -2.997 1.019 -1.136 -5.927 7.684 -0.409 0.073
N14 -4.307 1.204 -1.588 -4.295 1.357 -1.524 -1.133 7.516 3.148 0.669
C15 -2.546 -0.148 -1.268 -2.502 -0.268 -1.345 6.300 -13.585 -2.157 1.037
C16 -1.171 -0.656 -0.843 -1.232 -0.611 -0.903 -3.591 4.072 -0.361 0.212
H17 1.308 -3.249 2.621 1.487 -3.340 2.525 5.077 -1.584 0.648 0.495
H18 -0.331 -3.713 2.781 -0.309 -3.652 2.838 0.304 1.534 0.085 0.053
H19 -0.821 -1.647 1.702 -0.892 -1.694 1.493 -2.306 0.561 -0.766 0.149
H20 2.170 -1.448 1.298 2.187 -1.385 1.277 -0.603 -0.037 -0.600 0.000
H21 3.800 1.869 -0.926 3.959 2.010 -0.951 3.599 -0.783 0.510 0.225
H22 5.028 -0.488 0.843 5.091 -0.582 0.812 14.238 1.078 0.284 0.393
H23 -0.329 2.307 0.224 -0.305 2.343 0.445 -0.365 0.216 -0.217 -0.024
H24 -2.380 3.122 -0.235 -2.560 2.951 -0.306 -1.246 -2.048 -0.904 0.319
H25 -4.727 0.753 -2.321 -4.654 0.805 -2.286 -0.597 -1.214 -2.042 -0.089
H26 -4.577 2.465 -1.525 -4.433 2.340 -1.690 0.926 -5.498 -0.635 0.463
H27 -3.102 -0.992 -1.885 -3.111 -1.000 -1.860 0.773 2.089 1.347 0.005
H28 -0.749 -1.562 -1.164 -0.859 -1.610 -1.086 0.052 -1.175 -0.128 0.020

Sum of the work: 7.729 eV. Energy above the relaxed shape: 7.643 eV